# Binding of pairs of molecules, calculated (isolated molecules, best geometry found, against the relaxed molecules far apart, ±0.4 kJ/mol)

| pair | binding energy (kJ/mol) |
| --- | --- |
| C=C[C@@H]1CCN1 with dimethyl ether, COC | 18.2 |